# Conformers, calculated (isolated molecules, atoms numbered as in the SMILES, hydrogens last, from a machine-learned potential, ±0.4 kJ/mol)

## C#CC[C@@H]1CC[C@@H](N(C)C)C1=O

{"conformer": "1", "shape": "C2-C3-C4-C5 55°; C6-C7-N8-C9 -159°", "relative_energy_kj_per_mol": 0.00}
{"conformer": "2", "shape": "C2-C3-C4-C5 -64°; C6-C7-N8-C9 -159°", "relative_energy_kj_per_mol": 0.28}
{"conformer": "3", "shape": "C2-C3-C4-C5 54°; C6-C7-N8-C9 -171°", "relative_energy_kj_per_mol": 0.32}
{"conformer": "4", "shape": "C2-C3-C4-C5 -65°; C6-C7-N8-C9 -53°", "relative_energy_kj_per_mol": 0.64}
{"conformer": "5", "shape": "C2-C3-C4-C5 -64°; C6-C7-N8-C9 62°", "relative_energy_kj_per_mol": 4.39}

## C#CC[C@@H]1CC[C@H](N(C)C)C1=O

{"conformer": "1", "shape": "C2-C3-C4-C5 -65°; C6-C7-N8-C9 174°", "relative_energy_kj_per_mol": 0.00}
{"conformer": "2", "shape": "C2-C3-C4-C5 -66°; C6-C7-N8-C9 159°", "relative_energy_kj_per_mol": 2.35}
{"conformer": "3", "shape": "C2-C3-C4-C5 -67°; C6-C7-N8-C9 171°", "relative_energy_kj_per_mol": 2.55}
{"conformer": "4", "shape": "C2-C3-C4-C5 56°; C6-C7-N8-C9 -168°", "relative_energy_kj_per_mol": 4.35}
{"conformer": "5", "shape": "C2-C3-C4-C5 -67°; C6-C7-N8-C9 -60°", "relative_energy_kj_per_mol": 5.65}

## C#CC[C@@H]1CC[C@@H](O)C1=O

{"conformer": "1", "shape": "C2-C3-C4-C5 57°; C6-C7-O8-H20 142°; hydrogen bond O8-H···O10 2.27 Å", "relative_energy_kj_per_mol": 0.00}
{"conformer": "2", "shape": "C2-C3-C4-C5 -64°; C6-C7-O8-H20 145°; hydrogen bond O8-H···O10 2.30 Å", "relative_energy_kj_per_mol": 2.19}
{"conformer": "3", "shape": "C2-C3-C4-C5 -173°; C6-C7-O8-H20 136°; hydrogen bond O8-H···O10 2.21 Å", "relative_energy_kj_per_mol": 11.15}
{"conformer": "4", "shape": "C2-C3-C4-C5 53°; C6-C7-O8-H20 175°", "relative_energy_kj_per_mol": 12.00}
{"conformer": "5", "shape": "C2-C3-C4-C5 -65°; C6-C7-O8-H20 171°", "relative_energy_kj_per_mol": 12.71}

## C#CC[C@@H]1CC[C@@H](OC(C)=O)C1=O

{"conformer": "1", "shape": "C2-C3-C4-C5 55°; C6-C7-O8-C9 72°; C7-O8-C9-C10 178°", "relative_energy_kj_per_mol": 0.00}
{"conformer": "2", "shape": "C2-C3-C4-C5 -63°; C6-C7-O8-C9 72°; C7-O8-C9-C10 178°", "relative_energy_kj_per_mol": 0.97}
{"conformer": "3", "shape": "C2-C3-C4-C5 58°; C6-C7-O8-C9 -152°; C7-O8-C9-C10 -174°", "relative_energy_kj_per_mol": 3.61}
{"conformer": "4", "shape": "C2-C3-C4-C5 56°; C6-C7-O8-C9 -84°; C7-O8-C9-C10 -179°", "relative_energy_kj_per_mol": 3.71}
{"conformer": "5", "shape": "C2-C3-C4-C5 -64°; C6-C7-O8-C9 -84°; C7-O8-C9-C10 -179°", "relative_energy_kj_per_mol": 4.68}

## C#CC[C@@H]1CC[C@H](OC(C)=O)C1=O

{"conformer": "1", "shape": "C2-C3-C4-C5 -66°; C6-C7-O8-C9 -70°; C7-O8-C9-C10 -177°", "relative_energy_kj_per_mol": 0.00}
{"conformer": "2", "shape": "C2-C3-C4-C5 -67°; C6-C7-O8-C9 158°; C7-O8-C9-C10 174°", "relative_energy_kj_per_mol": 3.17}
{"conformer": "3", "shape": "C2-C3-C4-C5 50°; C6-C7-O8-C9 160°; C7-O8-C9-C10 173°", "relative_energy_kj_per_mol": 3.25}
{"conformer": "4", "shape": "C2-C3-C4-C5 -63°; C6-C7-O8-C9 85°; C7-O8-C9-C10 179°", "relative_energy_kj_per_mol": 5.91}
{"conformer": "5", "shape": "C2-C3-C4-C5 -177°; C6-C7-O8-C9 -71°; C7-O8-C9-C10 -176°", "relative_energy_kj_per_mol": 10.73}

## C#CC[C@@H]1CC[C@@H](Oc2ccccc2)C1=O

{"conformer": "1", "shape": "C2-C3-C4-C5 59°; C6-C7-O8-C9 -157°; C7-O8-C9-C10 166°", "relative_energy_kj_per_mol": 0.00}
{"conformer": "2", "shape": "C2-C3-C4-C5 51°; C6-C7-O8-C9 -170°; C7-O8-C9-C10 172°", "relative_energy_kj_per_mol": 1.28}
{"conformer": "3", "shape": "C2-C3-C4-C5 -64°; C6-C7-O8-C9 -150°; C7-O8-C9-C10 -23°", "relative_energy_kj_per_mol": 2.62}
{"conformer": "4", "shape": "C2-C3-C4-C5 -68°; C6-C7-O8-C9 -169°; C7-O8-C9-C10 170°", "relative_energy_kj_per_mol": 3.44}
{"conformer": "5", "shape": "C2-C3-C4-C5 57°; C6-C7-O8-C9 -79°; C7-O8-C9-C10 179°", "relative_energy_kj_per_mol": 3.55}